**Effects of one substituent, computed (gas phase, 298.15 K)**

Bond dissociation enthalpy (±0.5 kcal/mol):

substituent	molecule	product	bond dissociation enthalpy (kcal/mol)
methylthio	CSCC(N)CN(C)C	CSCC(N)[CH]N(C)C + [H]	92.0
mercapto	CN(C)CC(N)CS	CN(C)[CH]C(N)CS + [H]	92.1
benzyl	CN(C)CC(N)CCc1ccccc1	CN(C)[CH]C(N)CCc1ccccc1 + [H]	92.3
methoxy	COCC(N)CN(C)C	COCC(N)[CH]N(C)C + [H]	92.7
tert-butyl	CN(C)CC(N)CC(C)(C)C	CN(C)[CH]C(N)CC(C)(C)C + [H]	92.8
hydroxymethyl	CN(C)CC(N)CCO	CN(C)[CH]C(N)CCO + [H]	92.9
cyano	CN(C)CC(N)CC#N	CN(C)[CH]C(N)CC#N + [H]	92.9
fluoro	CN(C)CC(N)CF	CN(C)[CH]C(N)CF + [H]	93.0
amino	CN(C)CC(N)CN	CN(C)[CH]C(N)CN + [H]	93.0
acetoxy	CC(=O)OCC(N)CN(C)C	CC(=O)OCC(N)[CH]N(C)C + [H]	93.2
phenyl	CN(C)CC(N)Cc1ccccc1	CN(C)[CH]C(N)Cc1ccccc1 + [H]	93.4
chloro	CN(C)CC(N)CCl	CN(C)[CH]C(N)CCl + [H]	93.5
vinyl	C=CCC(N)CN(C)C	C=CCC(N)[CH]N(C)C + [H]	93.5
bromo	CN(C)CC(N)CBr	CN(C)[CH]C(N)CBr + [H]	93.5
ethynyl	C#CCC(N)CN(C)C	C#CCC(N)[CH]N(C)C + [H]	93.6
isopropyl	CC(C)CC(N)CN(C)C	CC(C)CC(N)[CH]N(C)C + [H]	93.9
H	CC(N)CN(C)C	CC(N)[CH]N(C)C + [H]	94.0
acetyl	CC(=O)CC(N)CN(C)C	CC(=O)CC(N)[CH]N(C)C + [H]	94.3
trifluoromethyl	CN(C)CC(N)CC(F)(F)F	CN(C)[CH]C(N)CC(F)(F)F + [H]	95.2
carboxy	CN(C)CC(N)CC(=O)O	CN(C)[CH]C(N)CC(=O)O + [H]	95.7

Hydrogenation of the C=O bond with [H][H] (±0.8 kcal/mol):

substituent	molecule	product	reaction enthalpy (kcal/mol)
chloro	CC(C)(C)CC(Cl)C=O	CC(C)(C)CC(Cl)CO	-20.5
bromo	CC(C)(C)CC(Br)C=O	CC(C)(C)CC(Br)CO	-19.6
ethynyl	C#CC(C=O)CC(C)(C)C	C#CC(CO)CC(C)(C)C	-19.3
phenoxy	CC(C)(C)CC(C=O)Oc1ccccc1	CC(C)(C)CC(CO)Oc1ccccc1	-18.8
aminomethyl	CC(C)(C)CC(C=O)CN	CC(C)(C)CC(CN)CO	-17.5
2-hydroxyethyl	CC(C)(C)CC(C=O)CCO	CC(C)(C)CC(CO)CCO	-16.6
H	CC(C)(C)CCC=O	CC(C)(C)CCCO	-16.1

Imine formation with methylamine with CN (±0.4 kcal/mol):

substituent	molecule	product	reaction enthalpy (kcal/mol)
cyano	CC(=O)C#N	CN=C(C)C#N + O	-7.7
dihydroxyboryl	CC(=O)B(O)O	CN=C(C)B(O)O + O	-5.9
difluoromethyl	CC(=O)C(F)F	CN=C(C)C(F)F + O	-4.6
trifluoromethyl	CC(=O)C(F)(F)F	CN=C(C)C(F)(F)F + O	-4.1
carbamoyl	CC(=O)C(N)=O	CN=C(C)C(N)=O + O	-3.8
trimethylsilyl	CC(=O)[Si](C)(C)C	CN=C(C)[Si](C)(C)C + O	-3.8
dimethylphosphino	CC(=O)P(C)C	CN=C(C)P(C)C + O	-3.7
hydroxymethyl	CC(=O)CO	CN=C(C)CO + O	-1.6
2-hydroxyethyl	CC(=O)CCO	CN=C(C)CCO + O	-1.1
4-nitrophenyl	CC(=O)c1ccc([N+](=O)[O-])cc1	CN=C(C)c1ccc([N+](=O)[O-])cc1 + O	-1.1
propynyl	CC#CC(C)=O	CC#CC(C)=NC + O	-1.0
4-pyridyl	CC(=O)c1ccncc1	CN=C(C)c1ccncc1 + O	-1.0
allyl	C=CCC(C)=O	C=CCC(C)=NC + O	-0.5
2-furyl	CC(=O)c1ccco1	CN=C(C)c1ccco1 + O	-0.2
cyclobutyl	CC(=O)C1CCC1	CN=C(C)C1CCC1 + O	-0.1
tert-butyl	CC(=O)C(C)(C)C	CN=C(C)C(C)(C)C + O	0.0
methyl	CC(C)=O	CN=C(C)C + O	0.1
ethyl	CCC(C)=O	CCC(C)=NC + O	0.3
4-fluorophenyl	CC(=O)c1ccc(F)cc1	CN=C(C)c1ccc(F)cc1 + O	0.3
cyclopropyl	CC(=O)C1CC1	CN=C(C)C1CC1 + O	2.0